Calculated forces (eV/Å, ±0.009) and positions (Å), distorted molecules. Atoms in the order of the SMILES, hydrogens last

CC(=O)OCCOC=O

Energy above the relaxed shape: 0.798 eV

atom Fx Fy Fz x y z
C1 0.115 3.589 -1.076 0.287 0.679 2.420
C2 -0.526 0.172 0.769 0.115 1.123 0.920
O3 1.133 -1.238 0.780 -0.651 1.965 0.483
O4 -0.308 0.067 3.795 0.944 0.385 0.106
C5 1.676 1.793 -4.738 0.719 0.546 -1.193
C6 -0.687 -0.649 -1.288 -0.440 -0.179 -1.731
O7 -0.488 -2.418 0.729 -0.152 -1.547 -1.515
C8 -1.072 4.029 -0.397 -0.661 -2.167 -0.388
O9 1.131 -1.604 -1.085 -1.323 -1.562 0.448
H10 -0.556 -0.749 0.386 -0.211 -0.249 2.526
H11 0.425 -1.922 -0.929 -0.126 1.567 3.046
H12 -0.203 -0.239 -0.039 1.356 0.603 2.629
H13 0.025 0.199 0.426 0.599 1.588 -1.508
H14 -0.790 -0.017 0.433 1.650 0.221 -1.726
H15 -0.446 0.317 -0.076 -1.335 0.060 -1.182
H16 0.310 -0.091 2.029 -0.580 -0.045 -2.875
H17 0.260 -1.239 0.281 -0.406 -3.189 -0.438

Bond to hydrogen, length, relaxed length, force on H away from its neighbour:
C1–H10 1.059 1.090 0.957
C1–H11 1.162 1.084 -2.120
C1–H12 1.092 1.086 -0.190
C5–H13 1.095 1.089 0.064
C5–H14 1.121 1.086 -0.857
C6–H15 1.077 1.086 0.402
C6–H16 1.160 1.087 -2.048
C8–H17 1.055 1.093 1.250

CC(=O)NCN(C=O)Cc1ccncc1

Energy above the relaxed shape: 1.124 eV

atom Fx Fy Fz x y z
C1 0.317 -0.631 -0.001 -0.824 -4.016 0.484
C2 11.388 -11.056 -2.330 -0.671 -2.567 0.105
O3 -13.248 11.977 2.913 -1.452 -1.848 0.274
N4 1.476 -0.190 -0.648 0.505 -2.228 -0.485
C5 -0.061 -0.282 0.037 0.789 -0.862 -0.849
N6 0.022 0.123 0.054 1.317 -0.069 0.243
C7 0.017 -0.029 -0.011 2.599 -0.304 0.611
O8 -0.010 0.045 0.016 3.330 -1.106 0.058
C9 0.071 -0.034 -0.057 0.411 0.714 1.072
C10 0.015 0.011 0.008 -0.291 1.785 0.280
C11 -0.004 -0.001 0.000 0.400 2.895 -0.199
C12 -0.032 -0.016 0.011 -0.290 3.853 -0.929
N13 0.015 -0.013 0.002 -1.596 3.773 -1.210
C14 -0.036 0.006 -0.007 -2.245 2.700 -0.755
C15 0.033 0.010 -0.013 -1.645 1.687 -0.012
H16 0.020 0.005 -0.012 -1.667 -4.426 -0.069
H17 -0.018 -0.111 0.035 0.063 -4.609 0.278
H18 0.021 0.010 -0.002 -1.064 -4.074 1.544
H19 0.041 0.087 -0.030 1.269 -2.879 -0.488
H20 0.019 0.047 -0.025 -0.133 -0.401 -1.191
H21 -0.026 0.031 0.002 1.526 -0.871 -1.646
H22 0.004 0.002 0.017 2.926 0.310 1.462
H23 -0.015 -0.008 0.006 1.009 1.167 1.863
H24 -0.006 0.004 0.026 -0.330 0.058 1.530
H25 0.002 -0.002 0.002 1.458 3.015 -0.009
H26 0.005 0.003 -0.005 0.223 4.728 -1.304
H27 0.017 0.004 0.001 -3.299 2.645 -0.996
H28 -0.024 0.008 0.011 -2.214 0.828 0.316

Bond to hydrogen, length, relaxed length, force on H away from its neighbour:
C1–H16 1.088 1.088 -0.011
C1–H17 1.087 1.087 0.039
C1–H18 1.088 1.088 -0.007
N4–H19 1.004 1.004 -0.025
C5–H20 1.086 1.086 0.012
C5–H21 1.086 1.086 -0.019
C7–H22 1.099 1.099 0.015
C9–H23 1.090 1.090 -0.007
C9–H24 1.090 1.090 0.013
C11–H25 1.082 1.082 0.002
C12–H26 1.081 1.081 0.007
C14–H27 1.083 1.083 -0.017
C15–H28 1.081 1.081 0.010

C=C(C)COCc1ccncc1

Energy above the relaxed shape: 5.100 eV

atom Fx Fy Fz x y z
C1 4.073 4.176 -3.972 2.354 0.794 0.800
C2 -8.191 -8.205 6.237 1.637 0.180 1.555
C3 6.585 1.678 -2.751 1.398 0.316 3.085
C4 -1.667 8.206 -3.493 0.707 -1.199 0.971
O5 3.172 0.181 -0.819 -0.752 -0.963 1.326
C6 -0.627 -3.287 -1.860 -1.210 0.244 0.678
C7 -1.001 2.235 5.462 -1.252 -0.035 -0.943
C8 2.967 2.915 3.886 -1.731 -1.243 -1.501
C9 -3.272 -3.256 -3.533 -1.498 -1.244 -2.788
N10 2.096 4.548 -1.398 -1.365 -0.224 -3.572
C11 -0.816 -2.227 1.742 -1.036 1.015 -3.035
C12 -1.462 -6.799 -8.066 -1.005 1.163 -1.552
H13 1.598 2.031 1.205 2.909 1.601 1.085
H14 -0.060 -0.918 -2.786 2.356 0.723 -0.215
H15 -5.109 1.099 1.054 0.486 0.503 3.366
H16 -0.985 -0.451 -0.214 2.087 1.157 3.407
H17 0.412 -1.695 0.287 1.771 -0.460 3.685
H18 -0.687 -0.822 2.861 0.918 -1.154 -0.218
H19 1.494 -4.422 2.430 1.092 -1.866 1.568
H20 0.144 1.009 -0.097 -2.245 0.213 1.034
H21 -0.327 -0.321 0.210 -0.604 1.139 0.872
H22 -0.721 -1.119 0.549 -1.685 -2.078 -0.866
H23 0.996 0.152 -0.315 -1.903 -2.147 -3.285
H24 -0.352 -0.551 0.282 -0.795 1.840 -3.722
H25 1.740 5.843 3.096 -0.763 2.051 -1.317

Bond to hydrogen, length, relaxed length, force on H away from its neighbour:
C1–H13 1.020 1.082 2.813
C1–H14 1.017 1.082 2.843
C3–H15 0.972 1.090 5.307
C3–H16 1.134 1.087 -0.994
C3–H17 1.049 1.092 1.564
C4–H18 1.208 1.095 -2.966
C4–H19 0.974 1.089 5.106
C6–H20 1.095 1.091 -0.196
C6–H21 1.098 1.095 -0.405
C8–H22 1.050 1.080 1.190
C9–H23 1.107 1.082 -0.347
C11–H24 1.100 1.083 -0.666
C12–H25 0.950 1.082 6.671

C=CC[C@@H]1C[C@H]1/C=C/C(C)C

Energy above the relaxed shape: 11.759 eV

atom Fx Fy Fz x y z
C1 15.054 13.023 5.650 1.204 -2.735 -0.862
C2 -20.375 -12.327 -8.743 0.346 -3.450 -1.061
C3 16.719 -8.659 26.078 -1.432 -3.077 -1.023
C4 -0.137 -1.753 -5.154 -1.489 -2.001 0.360
C5 -2.668 0.515 4.884 -2.702 -1.113 0.103
C6 2.239 3.370 12.606 -1.455 -0.689 -0.431
C7 1.670 -0.566 -1.021 -0.679 0.485 0.462
C8 -4.400 -2.017 -7.363 0.348 1.368 0.166
C9 -3.021 0.123 2.765 1.067 2.395 0.852
C10 4.442 -0.914 -2.423 2.484 2.297 0.657
C11 3.368 2.763 -1.032 0.430 3.750 0.542
H12 -0.925 -1.896 -1.530 1.315 -1.774 -0.177
H13 1.367 -0.068 -0.302 2.153 -3.040 -1.208
H14 1.574 1.764 2.935 0.210 -4.297 -1.985
H15 -0.259 -0.244 -0.716 -1.808 -3.978 -0.542
H16 -12.388 8.545 -19.946 -1.852 -2.820 -1.646
H17 -1.587 0.632 -2.121 -0.890 -2.234 1.337
H18 0.944 0.031 -2.616 -3.082 -0.738 1.176
H19 0.271 -1.087 -0.072 -3.578 -1.197 -0.533
H20 1.816 0.570 -9.486 -1.283 -0.550 -1.318
H21 -0.755 -0.351 1.068 -0.692 0.281 1.507
H22 0.916 -0.644 3.495 0.245 1.597 -1.158
H23 0.243 0.998 0.152 0.838 2.054 1.889
H24 -0.578 0.099 0.961 2.751 2.416 -0.446
H25 -0.270 2.094 0.545 2.823 1.187 0.778
H26 -1.016 -1.318 0.056 3.158 3.087 1.125
H27 0.021 -0.535 0.252 -0.621 3.961 0.698
H28 -1.468 -1.134 -0.331 1.096 4.545 1.078
H29 -0.799 -1.014 1.411 0.714 4.080 -0.540

Bond to hydrogen, length, relaxed length, force on H away from its neighbour:
C1–H12 1.185 1.081 -2.508
C1–H13 1.055 1.080 1.348
C2–H14 1.261 1.084 -3.506
C3–H15 1.088 1.095 -0.025
C3–H16 0.794 1.095 24.966
C4–H17 1.169 1.083 -2.711
C5–H18 1.198 1.079 -2.632
C5–H19 1.086 1.081 -0.092
C6–H20 0.914 1.083 9.633
C7–H21 1.065 1.087 1.125
C8–H22 1.348 1.089 -3.613
C9–H23 1.115 1.093 -0.214
C10–H24 1.141 1.092 -1.054
C10–H25 1.167 1.089 -2.014
C10–H26 1.139 1.090 -1.492
C11–H27 1.083 1.089 -0.088
C11–H28 1.167 1.090 -1.762
C11–H29 1.166 1.091 -1.790